**Proton affinities, calculated (gas phase, 298.15 K, ±0.5 kcal/mol)**

C#Cc1cc(S)no1:

ion formed,atom,proton affinity (kcal/mol)
C#Cc1cc(S)[nH+]o1,N,204.3
C#Cc1cc([SH2+])no1,S,174.8

C#Cc1cc([N+](=O)[O-])no1:

ion formed,atom,proton affinity (kcal/mol)
C#Cc1cc([N+](=O)[O-])[nH+]o1,N,188.8

C=Cc1cc(Br)no1:

ion formed,atom,proton affinity (kcal/mol)
C=Cc1cc(Br)[nH+]o1,N,204.8